Calculated bond dissociation enthalpy by substituent (isolated molecules, 298.15 K, ±0.5 kcal/mol)

substituent,molecule,product,bond dissociation enthalpy (kcal/mol)
vinyl,C=Cc1ccc(Cl)cn1,C=Cc1ccc(Cl)[c]n1 + [H],108.0
isopropyl,CC(C)c1ccc(Cl)cn1,CC(C)c1ccc(Cl)[c]n1 + [H],108.0
aminomethyl,NCc1ccc(Cl)cn1,NCc1ccc(Cl)[c]n1 + [H],108.3
benzyl,Clc1ccc(Cc2ccccc2)nc1,Clc1[c]nc(Cc2ccccc2)cc1 + [H],108.4
ethynyl,C#Cc1ccc(Cl)cn1,C#Cc1ccc(Cl)[c]n1 + [H],108.6
methylthio,CSc1ccc(Cl)cn1,CSc1ccc(Cl)[c]n1 + [H],108.9
methoxy,COc1ccc(Cl)cn1,COc1ccc(Cl)[c]n1 + [H],109.3
carbamoyl,NC(=O)c1ccc(Cl)cn1,NC(=O)c1ccc(Cl)[c]n1 + [H],109.5
bromo,Clc1ccc(Br)nc1,Clc1[c]nc(Br)cc1 + [H],109.6
acetoxy,CC(=O)Oc1ccc(Cl)cn1,CC(=O)Oc1ccc(Cl)[c]n1 + [H],109.6
hydroxymethyl,OCc1ccc(Cl)cn1,OCc1ccc(Cl)[c]n1 + [H],109.8
carboxy,O=C(O)c1ccc(Cl)cn1,O=C(O)c1ccc(Cl)[c]n1 + [H],110.5

substituent,molecule,product,bond dissociation enthalpy (kcal/mol)
H,O=CCB(O)O,O=C[CH]B(O)O + [H],91.1
cyanomethyl,N#CCC(=O)CB(O)O,N#CCC(=O)[CH]B(O)O + [H],91.4
chloromethyl,O=C(CCl)CB(O)O,O=C([CH]B(O)O)CCl + [H],91.8
4-nitrophenyl,O=C(CB(O)O)c1ccc([N+](=O)[O-])cc1,O=C([CH]B(O)O)c1ccc([N+](=O)[O-])cc1 + [H],92.1
methyl,CC(=O)CB(O)O,CC(=O)[CH]B(O)O + [H],92.1
vinyl,C=CC(=O)CB(O)O,C=CC(=O)[CH]B(O)O + [H],92.2
2-hydroxyethyl,O=C(CCO)CB(O)O,O=C([CH]B(O)O)CCO + [H],92.3
methylthio,CSC(=O)CB(O)O,CSC(=O)[CH]B(O)O + [H],92.5
carboxymethyl,O=C(O)CC(=O)CB(O)O,O=C(O)CC(=O)[CH]B(O)O + [H],92.7
bromo,O=C(Br)CB(O)O,O=C(Br)[CH]B(O)O + [H],93.1
phenoxy,O=C(CB(O)O)Oc1ccccc1,O=C([CH]B(O)O)Oc1ccccc1 + [H],93.9
methoxy,COC(=O)CB(O)O,COC(=O)[CH]B(O)O + [H],96.4

substituent,molecule,product,bond dissociation enthalpy (kcal/mol)
formyl,NCCC(O)(O)C=O,NCCC([O])(O)C=O + [H],104.6
isopropyl,CC(C)C(O)(O)CCN,CC(C)C([O])(O)CCN + [H],107.5
H,NCCC(O)O,NCCC([O])O + [H],107.6
ethynyl,C#CC(O)(O)CCN,C#CC([O])(O)CCN + [H],110.7
carboxymethyl,NCCC(O)(O)CC(=O)O,NCCC([O])(O)CC(=O)O + [H],111.0
trifluoromethoxy,NCCC(O)(O)OC(F)(F)F,NCCC([O])(O)OC(F)(F)F + [H],113.7